Calculated tautomeric equilibria (gas phase, 298.15 K, ±0.5 kcal/mol):

| tautomer A | tautomer B | ΔH (A to B) (kcal/mol) | ΔG (A to B) (kcal/mol) | B at equilibrium (%) |
| --- | --- | --- | --- | --- |
| CC(O)=CC=CC(O)=CC(C)(C)C | CC(=O)CC=CC(=O)CC(C)(C)C | -15.9 | -15.1 | >99 |
| CC(=O)C=CCC(O)=CC(C)(C)C | CC(=O)CC=CC(=O)CC(C)(C)C | -11.5 | -10.9 | >99 |
| CC(O)=CC=CC(=O)CC(C)(C)C | CC(=O)CC=CC(=O)CC(C)(C)C | -4.0 | -3.5 | >99 |
| CC(=O)C=CCC(=O)CC(C)(C)C | CC(=O)CC=CC(=O)CC(C)(C)C | 0.1 | 1.0 | 15 |
| CC(O)=CC=CC(=O)CC(F)(F)F | CC(=O)CC=CC(=O)CC(F)(F)F | -3.6 | -4.2 | >99 |
| CC(=O)C=CC=C(O)CC(F)(F)F | CC(=O)CC=CC(=O)CC(F)(F)F | -3.3 | -3.9 | >99 |
| C=C(O)C=CC=C(O)CC(F)(F)F | CC(=O)CC=CC(=O)CC(F)(F)F | -14.2 | -15.4 | >99 |
| CC(=O)C=CCC(O)=CC(F)(F)F | CC(=O)CC=CC(=O)CC(F)(F)F | -8.1 | -9.5 | >99 |
| CC(=O)C=CCC(=O)CCN | CC(=O)CC=CC(=O)CCN | 0.0 | 0.0 | 51 |
| CC(=O)C=CCC(O)=CCN | CC(=O)CC=CC(=O)CCN | -7.3 | -7.8 | >99 |
| CC(=O)C=CC=C(O)CCN | CC(=O)CC=CC(=O)CCN | -1.5 | -2.4 | 98 |
| C=C(O)C=CCC(=O)CCN | CC(=O)CC=CC(=O)CCN | -11.0 | -11.8 | >99 |
| C=C(O)C=CCC(O)=CCc1ccccc1 | CC(=O)CC=CC(=O)CCc1ccccc1 | -21.1 | -22.0 | >99 |
| CC(=O)C=CC=C(O)CCc1ccccc1 | CC(=O)CC=CC(=O)CCc1ccccc1 | -4.7 | -4.0 | >99 |
| CC(O)=CC=CC(O)=CCc1ccccc1 | CC(=O)CC=CC(=O)CCc1ccccc1 | -13.2 | -13.1 | >99 |
| CC(=O)CC=CC(O)=CCc1ccccc1 | CC(=O)CC=CC(=O)CCc1ccccc1 | -10.3 | -9.5 | >99 |
| C=C(O)C=CCC(=O)CCl | CC(=O)CC=CC(=O)CCl | -9.7 | -10.5 | >99 |
| C=C(O)C=CCC(O)=CCl | CC(=O)CC=CC(=O)CCl | -16.3 | -17.6 | >99 |
| C=C(O)CC=CC(=O)CCl | CC(=O)CC=CC(=O)CCl | -10.6 | -12.4 | >99 |
| CC(O)=CC=CC(=O)CCl | CC(=O)CC=CC(=O)CCl | -3.3 | -3.8 | >99 |
| C=C(O)C=CCC(O)=CF | CC(=O)CC=CC(=O)CF | -20.2 | -21.2 | >99 |
| CC(=O)C=CC=C(O)CF | CC(=O)CC=CC(=O)CF | -2.8 | -3.4 | >99 |
| C=C(O)CC=CC(O)=CF | CC(=O)CC=CC(=O)CF | -22.2 | -23.2 | >99 |
| CC(O)=CC=CC(O)=CF | CC(=O)CC=CC(=O)CF | -12.2 | -13.2 | >99 |
| C=C(O)NC=C(O)C=CCBr | CC(=O)NCC(=O)C=CCBr | -30.2 | -30.5 | >99 |
| C=C(O)NCC(=O)C=CCBr | CC(=O)NCC(=O)C=CCBr | -25.2 | -26.1 | >99 |
| CC(=O)N=CC(=O)CCCBr | CC(=O)NCC(=O)C=CCBr | -7.7 | -8.4 | >99 |
| CC(O)=NCC(=O)C=CCBr | CC(=O)NCC(=O)C=CCBr | -13.3 | -15.0 | >99 |
| C=C(O)NCC(O)=CC=CC(F)(F)F | CC(=O)NCC(=O)C=CCC(F)(F)F | -32.0 | -33.6 | >99 |
| CC(O)=NC=C(O)CC=CC(F)(F)F | CC(=O)NCC(=O)C=CCC(F)(F)F | -19.6 | -20.4 | >99 |
| CC(=O)NCC(O)=CC=CC(F)(F)F | CC(=O)NCC(=O)C=CCC(F)(F)F | -6.7 | -8.0 | >99 |
| CC(=O)N=CC(O)=CCCC(F)(F)F | CC(=O)NCC(=O)C=CCC(F)(F)F | -9.4 | -10.4 | >99 |
| C=C(O)NCC(O)=CC=CC(=N)O | CC(=O)NCC(=O)C=CCC(N)=O | -42.5 | -42.9 | >99 |
| CC(O)=NCC(=O)CC=CC(N)=O | CC(=O)NCC(=O)C=CCC(N)=O | -15.4 | -15.4 | >99 |
| CC(O)=NC=C(O)C=CC=C(N)O | CC(=O)NCC(=O)C=CCC(N)=O | -32.4 | -32.0 | >99 |
| CC(O)=NC=C(O)C=CCC(N)=O | CC(=O)NCC(=O)C=CCC(N)=O | -13.9 | -13.2 | >99 |
| C=C(O)NCC(=O)CC=CCN | CC(=O)NCC(=O)C=CCCN | -26.2 | -29.0 | >99 |
| CC(O)=NC=C(O)C=CCCN | CC(=O)NCC(=O)C=CCCN | -16.0 | -17.1 | >99 |
| CC(O)=NCC(O)=CC=CCN | CC(=O)NCC(=O)C=CCCN | -22.3 | -23.1 | >99 |
| CC(=O)NCC(O)=CC=CCN | CC(=O)NCC(=O)C=CCCN | -6.6 | -7.6 | >99 |
| CC(=O)NC=C(O)C=CCN | CC(=O)NCC(=O)C=CCN | -5.0 | -7.0 | >99 |
| CC(=O)N=CC(O)=CCCN | CC(=O)NCC(=O)C=CCN | -10.3 | -11.2 | >99 |
| C=C(O)N=CC(=O)CCCN | CC(=O)NCC(=O)C=CCN | -23.0 | -24.9 | >99 |
| CC(O)=NCC(=O)C=CCN | CC(=O)NCC(=O)C=CCN | -14.2 | -15.8 | >99 |
| CC(O)=NC=C(O)C=CCO | CC(=O)NCC(=O)C=CCO | -17.2 | -18.3 | >99 |
| C=C(O)N=CC(O)=CCCO | CC(=O)NCC(=O)C=CCO | -23.7 | -25.7 | >99 |
| C=C(O)N=CC(=O)CCCO | CC(=O)NCC(=O)C=CCO | -22.5 | -23.9 | >99 |
| C=C(O)NCC(=O)C=CCO | CC(=O)NCC(=O)C=CCO | -26.9 | -27.8 | >99 |